## Calculated isomers (isolated molecules, 298.15 K)

### C11H12FN7O3S2 (±4 kJ/mol)

isomer: relative enthalpy (kJ/mol)
CN(C)c1cc(F)c(C#N)c(NS(=O)(=O)c2nnsn2)c1[C@H](N)O: 0
CC(=O)/C(=N/O)[C@](S)(Sc1cn(CCO)nn1)c1nncnc1F: 183

### C4H4N2O (±0.7 kJ/mol)

[N-]=[N+]=C/C=C\C=O: 0
[N-]=[N+]=C/C=C/C=O: 0

### C13H12O (±3 kJ/mol)

Cc1ccc(-c2ccc(O)cc2)cc1: 0
Oc1ccc(Cc2ccccc2)cc1: 19
OCc1ccc(-c2ccccc2)cc1: 28
C=CCc1ccc(-c2ccco2)cc1: 131